# Bonds broken and formed, calculated (isolated molecules, 298.15 K, bond dissociation enthalpies in kcal/mol, from a machine-learned potential, ±0.5 kcal/mol)

C1CCSCC1 + OO -> O + OC1CCCSC1: ΔH -66.4 kcal/mol
  broken: H-C in C1CCSCC1 98.2, O-O in OO 50.1
  formed: H-O in O 118.6, C-O in OC1CCCSC1 96.1

CC(C)(C)C#N + OO -> N#CO + CC(C)(C)O: ΔH -45.4 kcal/mol
  broken: C-C in CC(C)(C)C#N 118.2, O-O in OO 50.1
  formed: C-O in N#CO 117.6, C-O in CC(C)(C)O 96.1

Fc1cccnc1S + ClCl -> Fc1cc(Cl)cnc1S + Cl: ΔH -27.4 kcal/mol
  broken: C-H in Fc1cccnc1S 114.1, Cl-Cl in ClCl 57.8
  formed: C-Cl in Fc1cc(Cl)cnc1S 96.3, H-Cl in Cl 103.0

C=NCCl + S -> C=NCS + Cl: ΔH -3.2 kcal/mol
  broken: C-Cl in C=NCCl 70.5, S-H in S 90.9
  formed: C-S in C=NCS 61.6, Cl-H in Cl 103.0